**Geometry, calculated (gas phase, Å, at the energy minimum)**

O=C(O)C[C@@H]1C=CCC[C@H]1[C@@H]1CO1, C10H14O3

Rotational constants (GHz): 0.969, 0.613, 0.409

27
C10H14O3
C -0.456 -1.853 0.672
H 2.191 -1.790 0.558
H -0.664 -4.051 0.764
C 0.362 -0.761 0.043
H 1.734 -0.509 1.674
H -0.636 -1.744 1.738
C 0.696 1.722 -0.075
O -3.277 2.270 -1.139
C -0.273 0.617 0.252
C -2.358 1.968 -0.197
H 0.416 -0.963 -1.034
C -0.484 -3.203 0.117
H 2.938 -0.191 -1.106
H -2.191 -0.105 -0.464
H 0.071 -3.405 -0.792
H 3.618 0.330 0.416
H -1.309 0.830 -1.645
C 2.003 1.537 -0.273
H -0.561 0.712 1.306
H 0.281 2.719 -0.160
H -3.776 3.021 -0.797
H 2.621 2.385 -0.543
C 1.778 -0.781 0.615
C -1.544 0.766 -0.582
O -2.253 2.599 0.823
C 2.675 0.205 -0.121
O -1.601 -2.325 -0.050

NN[C@@](Cl)(O[C@]1(CCO)CCCCCSC1)c1nccc(N)n1, C14H24ClN5O2S

Rotational constants (GHz): 0.398, 0.160, 0.136

47
C14H24ClN5O2S
H -2.522 -1.110 0.568
H -0.572 1.599 -1.013
H -1.347 -0.131 5.847
H 0.716 1.459 -3.111
C 0.404 -0.267 -0.806
C -0.090 -0.017 2.887
H 0.742 -2.365 -0.447
H -0.181 0.229 -5.013
C 0.012 -0.875 1.621
H -0.659 -2.940 -3.691
N -0.971 -1.917 1.485
H 1.471 2.280 -0.985
H -2.407 -0.436 -3.535
N 0.592 1.122 2.856
C -1.601 -1.021 -3.985
C -0.553 0.656 -1.560
H 1.922 3.131 3.119
C 1.872 0.151 -0.972
C -0.779 0.249 5.008
C -0.252 0.962 -3.024
N -0.789 -0.509 3.895
H 3.169 1.843 -1.061
H 2.123 0.011 -2.027
H -1.552 0.228 -1.467
C 2.221 1.588 -0.588
N 1.312 3.014 3.912
H -0.994 1.699 -3.343
C 0.611 1.856 3.967
N -2.314 -1.457 1.495
C 0.278 -1.744 -1.206
H -0.860 -2.578 2.241
C -0.096 1.437 5.109
C -1.499 -2.372 -3.283
H -0.102 2.017 6.019
O 0.014 0.005 0.579
H -1.909 -1.230 -5.012
H -2.401 -2.953 -3.481
Cl 1.602 -1.772 1.874
H 1.641 1.483 1.288
S -1.380 -2.410 -1.478
H 0.554 -0.862 -3.880
H 0.843 -1.892 -2.125
O 2.414 1.799 0.794
C -0.303 -0.199 -4.017
H -2.442 -0.720 2.181
H 1.553 3.484 4.763
H 2.508 -0.526 -0.401

CC(=O)CC(N)=C=O, C5H7NO2

Rotational constants (GHz): 3.999, 1.155, 1.053

15
C5H7NO2
C 0.514 -0.469 -0.038
O -0.929 1.248 0.790
N -1.251 -0.188 -1.783
C 0.200 0.820 0.706
H 0.906 -1.187 0.687
C -0.674 -1.007 -0.761
C -1.219 -2.159 -0.416
H 1.031 2.339 1.955
H -1.919 0.463 -1.393
C 1.378 1.538 1.311
H 2.005 0.845 1.872
H 1.324 -0.262 -0.745
H 1.990 1.954 0.510
O -1.671 -3.210 -0.179
H -1.685 -0.726 -2.516